Calculated positions (Å) and forces (eV/Å, ±0.009), distorted molecules. Atoms in the order of the SMILES, hydrogens last

# N#C[C@H](C[N+](=O)[O-])c1ccc(F)cc1

Energy above the relaxed shape: 0.350 eV

atom x y z Fx Fy Fz
N1 2.602 2.070 -1.514 -1.449 -0.282 0.983
C2 1.658 1.816 -0.866 2.266 0.398 -1.665
C3 0.559 1.400 -0.041 0.447 -0.111 1.275
C4 1.096 1.313 1.406 -0.008 0.710 0.517
N5 -0.069 1.087 2.340 1.177 -2.070 1.056
O6 -1.032 1.818 2.185 0.080 -0.561 0.654
O7 0.096 0.133 3.182 -0.984 2.625 -1.916
C8 -0.040 0.097 -0.453 -1.231 0.522 -0.181
C9 -1.429 -0.030 -0.364 0.072 -1.595 -0.579
C10 -2.012 -1.255 -0.748 -1.767 0.265 0.297
C11 -1.235 -2.294 -1.215 0.143 -0.216 0.170
F12 -1.778 -3.476 -1.576 -0.084 0.568 0.163
C13 0.129 -2.163 -1.289 1.071 -0.011 -0.264
C14 0.713 -0.948 -0.925 1.621 -0.623 -0.335
H15 -0.165 2.189 -0.031 -0.587 0.332 -0.137
H16 1.789 0.491 1.566 -0.087 0.080 -0.086
H17 1.543 2.280 1.730 -0.272 -0.698 -0.276
H18 -2.047 0.775 -0.023 -0.173 0.241 0.147
H19 -3.119 -1.432 -0.683 1.241 0.382 -0.056
H20 0.751 -2.984 -1.652 -0.312 0.286 0.124
H21 1.820 -0.813 -1.033 -1.167 -0.241 0.109

# C=C/C=C/C=C\C=C\[N+](=O)[O-]

Energy above the relaxed shape: 2.061 eV

atom x y z Fx Fy Fz
C1 -3.109 1.781 -2.727 -6.139 -2.799 -3.133
C2 -2.448 0.963 -1.981 1.691 -1.935 1.805
C3 -1.207 1.428 -1.389 0.020 -1.345 1.180
C4 -0.494 0.640 -0.538 1.672 2.936 -0.443
C5 0.755 1.161 0.027 0.519 -7.019 3.094
C6 1.654 0.373 0.879 -5.750 1.172 -4.020
C7 1.344 -0.995 1.239 0.002 1.810 -0.292
C8 2.171 -1.591 2.048 1.283 -2.273 2.023
N9 1.923 -3.014 2.563 -3.641 6.863 -6.266
O10 0.973 -3.535 2.082 -2.661 -2.277 -0.693
O11 2.692 -3.398 3.275 6.158 -4.062 6.395
H12 -4.147 1.374 -3.284 2.849 1.231 1.617
H13 -2.868 2.730 -2.968 1.008 2.859 -0.515
H14 -2.773 -0.094 -1.762 0.363 1.333 -0.338
H15 -0.877 2.446 -1.532 -0.058 0.088 -0.324
H16 -0.791 -0.315 -0.288 -0.699 -1.834 0.283
H17 1.007 2.087 -0.201 1.198 4.140 -0.928
H18 2.464 0.885 1.206 2.540 0.975 1.150
H19 0.433 -1.479 0.961 -0.221 -0.179 -0.299
H20 3.092 -1.249 2.504 -0.133 0.315 -0.297

# CO/C=N\Cc1ccco1

Energy above the relaxed shape: 4.073 eV

atom x y z Fx Fy Fz
C1 1.463 -3.664 -0.172 -2.863 -1.400 6.811
O2 0.775 -2.387 0.165 1.179 -3.475 -0.523
C3 1.378 -1.481 -0.530 -1.912 8.429 -1.656
N4 0.805 -0.183 -0.568 2.279 -4.758 0.479
C5 -0.407 -0.037 0.310 -1.268 -0.495 -5.403
C6 -0.864 1.395 0.183 6.025 -2.094 -3.897
C7 -0.306 2.475 -0.536 -2.829 -1.295 1.966
C8 -1.298 3.552 -0.188 6.237 0.181 -3.046
C9 -2.020 2.914 0.676 -9.452 12.871 2.355
O10 -1.912 1.740 0.808 -1.575 -8.335 3.520
H11 2.415 -3.658 0.287 1.314 0.420 -0.005
H12 1.482 -3.907 -1.155 -0.398 -0.552 -2.847
H13 0.919 -4.475 0.592 0.994 1.861 -2.649
H14 2.309 -1.623 -1.174 -1.430 -0.160 1.128
H15 -0.190 -0.355 1.243 0.518 -0.772 3.277
H16 -1.234 -0.783 -0.129 1.425 1.535 1.023
H17 0.565 2.419 -1.140 0.308 0.159 -0.280
H18 -0.968 4.557 -0.459 -1.333 -0.186 0.477
H19 -3.035 3.481 1.119 2.781 -1.934 -0.728

# ClCc1cccc(-c2ccncc2)c1

Energy above the relaxed shape: 9.784 eV

atom x y z Fx Fy Fz
Cl1 -2.797 1.120 -3.190 0.151 1.007 0.987
C2 -2.267 2.121 -1.695 -2.029 3.168 -0.928
C3 -0.882 1.781 -1.405 -9.120 -7.925 5.453
C4 0.175 2.301 -1.737 11.315 3.459 -0.393
C5 1.487 1.964 -1.136 -6.571 -1.312 -0.673
C6 1.574 0.965 -0.222 0.787 -2.848 -0.196
C7 0.684 -0.038 -0.004 -9.431 5.444 -3.639
C8 0.478 -1.093 0.826 1.590 -5.322 4.817
C9 -0.467 -2.374 0.750 0.989 10.841 -8.156
C10 -0.090 -3.411 1.322 -1.554 -5.266 5.141
N11 0.628 -3.399 2.533 -7.604 -11.570 -3.884
C12 1.247 -2.442 2.622 11.805 10.993 6.219
C13 1.418 -1.254 1.926 -6.914 -3.086 -5.429
C14 -0.890 0.694 -0.536 6.079 -2.680 0.768
H15 -2.165 3.309 -1.958 -1.325 -2.735 0.250
H16 -3.081 1.889 -0.841 2.182 0.693 -2.108
H17 0.066 3.193 -2.212 0.525 2.476 -1.971
H18 2.216 2.596 -1.232 4.099 3.281 -0.959
H19 2.420 0.465 0.104 3.250 0.854 0.680
H20 -0.997 -2.252 -0.272 0.080 -0.997 2.098
H21 -0.868 -4.122 1.222 0.217 -2.016 -0.120
H22 2.019 -2.460 3.463 -0.912 0.104 -0.189
H23 1.935 -0.446 1.999 4.060 4.144 1.804
H24 -1.709 0.161 -0.195 -1.670 -0.702 0.431

# C[S@](=O)/C=C/C=C/C=C\C=O

Energy above the relaxed shape: 1.589 eV

atom x y z Fx Fy Fz
C1 1.692 1.784 -3.728 1.179 -1.899 -1.243
S2 2.640 1.159 -2.373 -0.031 -3.710 1.372
O3 2.783 -0.423 -2.506 -0.520 3.881 0.044
C4 1.349 1.421 -1.106 0.082 -2.346 -0.132
C5 0.802 0.313 -0.471 0.588 2.574 -0.052
C6 -0.174 0.540 0.614 0.366 0.187 -0.093
C7 -0.679 -0.543 1.276 -0.416 0.264 -0.155
C8 -1.639 -0.347 2.378 0.826 -3.799 -1.317
C9 -2.237 -1.386 3.087 2.497 2.676 -3.126
C10 -1.982 -2.735 2.806 -3.518 -4.526 5.633
O11 -2.531 -3.689 3.561 1.962 3.733 -3.128
H12 0.814 1.204 -3.861 -0.834 -0.573 0.053
H13 1.453 2.783 -3.570 -0.161 1.823 0.158
H14 2.344 1.596 -4.602 -0.360 0.527 0.301
H15 1.102 2.460 -0.933 -0.172 -0.051 0.201
H16 1.191 -0.696 -0.678 -0.303 0.613 -0.106
H17 -0.418 1.630 0.905 0.317 -1.974 -0.443
H18 -0.411 -1.557 0.870 -0.251 1.137 0.752
H19 -1.933 0.641 2.459 -0.570 1.821 0.831
H20 -2.877 -1.031 3.780 -2.259 0.117 2.421
H21 -1.297 -3.068 2.120 1.576 -0.475 -1.970

# CS(=O)(=O)OCc1cccs1

Energy above the relaxed shape: 6.847 eV

atom x y z Fx Fy Fz
C1 2.922 1.166 -1.083 7.488 -1.658 4.679
S2 1.747 1.773 -0.062 5.329 -1.234 8.258
O3 1.130 2.793 -0.637 -4.435 7.797 -5.008
O4 2.113 2.070 1.351 0.060 -1.625 -2.868
O5 0.923 0.566 -0.158 -3.693 -4.305 1.375
C6 -0.353 0.650 0.692 -1.100 5.980 -14.061
C7 -1.257 -0.246 0.336 -4.525 -7.440 -1.596
C8 -1.486 -1.353 1.154 2.471 2.245 3.356
C9 -2.235 -2.281 0.686 -7.119 -8.623 -6.458
C10 -2.798 -2.158 -0.878 3.009 1.790 5.263
S11 -2.140 -0.592 -1.235 0.520 0.257 0.564
H12 3.433 0.176 -0.531 -1.835 2.200 -1.751
H13 3.887 1.790 -1.102 -1.832 -0.274 -0.183
H14 2.530 1.021 -1.982 -1.447 -0.886 -3.732
H15 -0.153 0.883 1.525 2.853 2.301 11.626
H16 -0.949 1.650 0.195 2.186 -1.549 1.431
H17 -1.110 -1.506 2.227 -0.217 0.764 -1.784
H18 -2.641 -3.375 1.007 1.507 3.053 0.232
H19 -3.405 -2.885 -1.477 0.778 1.208 0.656

# CC(C)CC(O)(O)N(C)C

Energy above the relaxed shape: 1.569 eV

atom x y z Fx Fy Fz
C1 2.350 0.128 1.316 -0.276 -0.898 4.540
C2 0.958 0.710 1.491 0.130 -0.455 -2.884
C3 0.479 0.597 2.904 0.106 0.924 0.740
C4 -0.009 -0.041 0.457 -3.669 -0.026 7.561
C5 0.189 0.122 -0.919 0.693 -0.464 -4.018
O6 0.571 1.404 -1.238 0.082 1.005 1.282
O7 1.215 -0.773 -1.281 0.328 -0.358 0.201
N8 -0.966 -0.208 -1.765 2.711 -4.675 -0.334
C9 -1.322 -1.644 -1.583 -3.012 -0.262 0.441
C10 -2.085 0.556 -1.718 -2.512 1.511 1.180
H11 2.780 0.166 0.395 0.935 0.367 -2.586
H12 2.351 -0.940 1.657 -0.171 0.610 -0.491
H13 3.005 0.597 2.091 -0.166 -0.039 -0.761
H14 0.989 1.758 1.123 -0.131 -0.454 0.567
H15 -0.496 1.083 2.965 -0.067 -0.064 0.265
H16 1.176 1.156 3.603 -0.753 -0.800 -0.728
H17 0.363 -0.441 3.231 0.191 0.150 -0.036
H18 -1.135 0.372 0.758 2.596 -0.764 -0.925
H19 -0.110 -1.139 0.832 0.489 1.712 -1.160
H20 0.498 1.487 -2.173 -0.068 0.091 -1.098
H21 1.262 -0.825 -2.235 -0.130 0.129 -0.275
H22 -1.992 -1.838 -0.654 0.909 0.742 -1.004
H23 -0.562 -2.388 -1.478 1.001 0.253 -0.256
H24 -2.007 -1.981 -2.406 0.765 0.529 0.414
H25 -1.797 1.549 -1.819 0.413 2.073 0.193
H26 -2.751 0.437 -2.541 -0.444 -0.791 -0.722
H27 -2.683 0.463 -0.791 0.050 -0.047 -0.103

# CC(=O)CN(S)C(=O)O

Energy above the relaxed shape: 6.780 eV

atom x y z Fx Fy Fz
C1 1.681 -1.514 1.363 2.729 5.803 -6.318
C2 0.719 -0.645 0.209 3.240 -9.034 0.670
O3 0.444 -1.375 -0.774 0.010 3.095 1.754
C4 0.429 0.740 0.456 -4.808 -6.600 6.459
N5 -0.524 0.950 -0.372 -7.974 6.168 -11.491
S6 -0.153 1.438 -2.141 -0.286 -2.757 1.133
C7 -1.880 0.572 -0.340 2.855 -3.161 11.226
O8 -1.848 -0.001 0.911 -2.796 1.285 -5.042
O9 -2.953 0.845 -1.016 4.448 1.700 -4.083
H10 2.136 -2.372 0.828 -0.482 0.655 0.847
H11 2.417 -0.531 1.477 -0.931 -2.965 0.285
H12 1.127 -1.560 2.171 -2.409 -0.965 4.046
H13 0.013 0.804 1.536 0.741 -0.061 -1.522
H14 1.220 1.200 0.439 7.939 5.669 -0.956
H15 -0.097 0.010 -2.542 0.096 2.344 0.538
H16 -2.299 1.292 -1.939 -2.371 -1.174 2.454